Computed forces (±0.2 kcal/mol/Å), one bond to hydrogen stretched or pressed. Atoms in the order of the SMILES, hydrogens last

molecule	bond	relaxed length (Å)	length (Å)	force on H, away from its neighbour (kcal/mol/Å)	energy above the relaxed shape (kcal/mol)
C(=C/C1CC1)/C=C/C=C/C1CC1	C5–H18	1.080	0.993	90.4	3.6
COC/C=C/C=C/c1ccncc1	C4–H19	1.085	1.409	-107.0	23.5